Computed positions (Å) and forces (eV/Å, ±0.009), distorted molecules. Atoms in the order of the SMILES, hydrogens last

N#CC[C@H]1NC(=O)[C@@H]1Oc1ccccc1:

Energy above the relaxed shape: 1.50 eV

| atom | x (Å) | y (Å) | z (Å) | Fx (eV/Å) | Fy (eV/Å) | Fz (eV/Å) |
| --- | --- | --- | --- | --- | --- | --- |
| N1 | -3.78 | -0.50 | 4.25 | 3.02 | -1.29 | -5.25 |
| C2 | -3.18 | -0.76 | 3.21 | -3.92 | 1.56 | 7.02 |
| C3 | -2.44 | -0.97 | 2.03 | -0.70 | 0.75 | -2.68 |
| C4 | -1.39 | 0.14 | 1.85 | 0.13 | -1.71 | -0.89 |
| N5 | -0.37 | 0.07 | 2.85 | 1.98 | 0.87 | 3.41 |
| C6 | 0.74 | 0.03 | 2.01 | -3.10 | -1.14 | -1.24 |
| O7 | 1.90 | -0.01 | 2.15 | 1.87 | 0.30 | 0.58 |
| C8 | -0.26 | -0.16 | 0.74 | -0.72 | 0.58 | 4.49 |
| O9 | -0.20 | 0.73 | -0.23 | -2.29 | 2.19 | 1.37 |
| C10 | 0.56 | 0.52 | -1.25 | 2.86 | -0.38 | -3.49 |
| C11 | 1.79 | -0.19 | -1.19 | -2.05 | -0.58 | 1.93 |
| C12 | 2.50 | -0.44 | -2.31 | 1.83 | -0.10 | 0.11 |
| C13 | 2.19 | 0.18 | -3.51 | -1.45 | 0.17 | 1.40 |
| C14 | 1.07 | 0.95 | -3.60 | -2.79 | 1.47 | 1.62 |
| C15 | 0.19 | 1.12 | -2.43 | 2.47 | -0.55 | -2.25 |
| H16 | -3.21 | -0.93 | 1.17 | 1.18 | -0.10 | 0.90 |
| H17 | -2.02 | -1.96 | 2.04 | 0.50 | -0.65 | -0.06 |
| H18 | -1.91 | 1.06 | 1.79 | -0.13 | 1.00 | -0.34 |
| H19 | -0.34 | 0.28 | 3.93 | -0.41 | -0.52 | -3.06 |
| H20 | -0.37 | -1.16 | 0.42 | 0.25 | -1.39 | -0.58 |
| H21 | 2.03 | -0.62 | -0.20 | 0.31 | 0.26 | -0.71 |
| H22 | 3.44 | -0.97 | -2.19 | -0.35 | -0.01 | -0.30 |
| H23 | 2.77 | 0.12 | -4.34 | 1.92 | -0.50 | -2.28 |
| H24 | 0.79 | 1.51 | -4.50 | 0.29 | -0.51 | 0.43 |
| H25 | -0.64 | 1.78 | -2.45 | -0.71 | 0.28 | -0.14 |

CO[C@H](Cl)Cc1ccccc1:

Energy above the relaxed shape: 0.34 eV

| atom | x (Å) | y (Å) | z (Å) | Fx (eV/Å) | Fy (eV/Å) | Fz (eV/Å) |
| --- | --- | --- | --- | --- | --- | --- |
| C1 | 0.69 | -1.10 | -2.92 | -0.40 | 0.20 | -1.35 |
| O2 | 0.54 | 0.02 | -2.04 | 0.73 | -0.65 | -0.40 |
| C3 | -0.75 | 0.29 | -1.73 | -0.03 | 2.22 | 0.45 |
| Cl4 | -1.60 | 1.07 | -3.14 | -0.13 | -0.07 | -0.18 |
| C5 | -0.79 | 1.31 | -0.57 | 2.86 | -0.80 | -0.57 |
| C6 | -0.27 | 0.65 | 0.69 | 0.93 | 0.04 | 0.81 |
| C7 | -1.16 | 0.11 | 1.63 | -1.12 | 0.63 | -1.21 |
| C8 | -0.77 | -0.49 | 2.78 | 2.88 | -0.24 | 0.62 |
| C9 | 0.64 | -0.57 | 3.05 | -1.26 | -0.72 | 0.45 |
| C10 | 1.56 | -0.11 | 2.13 | -0.54 | 0.56 | 0.48 |
| C11 | 1.11 | 0.56 | 1.00 | -0.41 | 0.24 | -1.88 |
| H12 | 0.16 | -1.98 | -2.53 | 0.37 | 0.35 | -0.03 |
| H13 | 0.27 | -0.86 | -3.95 | 0.62 | -0.24 | 1.46 |
| H14 | 1.78 | -1.28 | -3.01 | -0.57 | 0.01 | 0.14 |
| H15 | -1.31 | -0.58 | -1.53 | -0.75 | -1.15 | 0.24 |
| H16 | -1.75 | 1.69 | -0.46 | -1.71 | 0.53 | 0.25 |
| H17 | -0.11 | 2.15 | -0.86 | -0.60 | -0.64 | 0.15 |
| H18 | -2.22 | 0.21 | 1.41 | -0.03 | -0.09 | 0.05 |
| H19 | -1.46 | -0.91 | 3.47 | -0.47 | -0.12 | 0.37 |
| H20 | 1.01 | -1.05 | 3.96 | -0.30 | 0.19 | -0.33 |
| H21 | 2.60 | -0.13 | 2.35 | 0.40 | -0.17 | 0.01 |
| H22 | 1.84 | 0.92 | 0.27 | -0.46 | -0.06 | 0.45 |

N/N=C\F:

Energy above the relaxed shape: 1.10 eV

| atom | x (Å) | y (Å) | z (Å) | Fx (eV/Å) | Fy (eV/Å) | Fz (eV/Å) |
| --- | --- | --- | --- | --- | --- | --- |
| N1 | -0.03 | 1.24 | 0.38 | 0.52 | -4.72 | -4.58 |
| N2 | 0.32 | -0.10 | 0.67 | 1.49 | -2.40 | -2.38 |
| C3 | 0.29 | -1.04 | -0.30 | -3.77 | 11.33 | 2.79 |
| F4 | -0.43 | -0.74 | -1.38 | 0.32 | -0.46 | -0.81 |
| H5 | -0.11 | 1.67 | 1.20 | -0.93 | 2.27 | 3.88 |
| H6 | -0.80 | 1.24 | -0.28 | -0.04 | 0.64 | 0.39 |
| H7 | 0.63 | -1.92 | -0.21 | 2.41 | -6.67 | 0.71 |

COc1ccc(/C=C/C=C\C2CCC2)cc1:

Energy above the relaxed shape: 0.31 eV

| atom | x (Å) | y (Å) | z (Å) | Fx (eV/Å) | Fy (eV/Å) | Fz (eV/Å) |
| --- | --- | --- | --- | --- | --- | --- |
| C1 | -4.06 | 3.56 | -3.92 | -0.01 | -0.01 | -0.03 |
| O2 | -3.41 | 2.31 | -3.79 | 0.00 | 0.02 | 0.02 |
| C3 | -2.65 | 2.12 | -2.67 | 0.00 | -0.02 | -0.02 |
| C4 | -2.02 | 0.88 | -2.57 | 0.01 | 0.03 | 0.03 |
| C5 | -1.22 | 0.60 | -1.48 | 0.00 | -0.01 | 0.00 |
| C6 | -1.03 | 1.54 | -0.45 | 0.02 | -0.03 | 0.01 |
| C7 | -0.19 | 1.29 | 0.72 | -0.03 | 0.01 | -0.01 |
| C8 | 0.50 | 0.17 | 1.00 | 0.01 | 0.00 | 0.01 |
| C9 | 1.30 | 0.04 | 2.20 | 0.01 | 0.00 | 0.03 |
| C10 | 2.04 | -1.03 | 2.55 | 0.04 | 0.06 | -0.04 |
| C11 | 2.21 | -2.30 | 1.81 | 0.61 | 0.83 | -0.08 |
| C12 | 3.65 | -2.81 | 1.53 | 0.59 | 0.25 | -0.55 |
| C13 | 3.14 | -4.25 | 1.80 | 1.15 | -0.06 | -0.16 |
| C14 | 2.06 | -3.59 | 2.58 | -4.94 | -2.26 | -0.51 |
| C15 | -1.68 | 2.77 | -0.58 | -0.01 | 0.01 | -0.04 |
| C16 | -2.48 | 3.07 | -1.67 | 0.00 | 0.03 | 0.03 |
| H17 | -4.76 | 3.72 | -3.10 | 0.01 | 0.00 | 0.00 |
| H18 | -3.34 | 4.37 | -3.95 | -0.01 | 0.00 | 0.00 |
| H19 | -4.60 | 3.52 | -4.86 | 0.01 | 0.00 | 0.02 |
| H20 | -2.16 | 0.16 | -3.36 | 0.00 | -0.02 | -0.02 |
| H21 | -0.74 | -0.37 | -1.42 | 0.00 | 0.00 | 0.00 |
| H22 | -0.14 | 2.11 | 1.43 | 0.00 | 0.00 | 0.00 |
| H23 | 0.47 | -0.66 | 0.31 | 0.00 | -0.01 | -0.01 |
| H24 | 1.30 | 0.90 | 2.86 | 0.00 | 0.00 | -0.01 |
| H25 | 2.59 | -0.97 | 3.49 | -0.01 | -0.01 | -0.02 |
| H26 | 1.64 | -2.31 | 0.88 | -0.06 | -0.14 | 0.09 |
| H27 | 4.32 | -2.48 | 2.33 | 0.00 | 0.00 | 0.01 |
| H28 | 4.09 | -2.58 | 0.57 | 0.06 | 0.03 | -0.03 |
| H29 | 3.80 | -4.93 | 2.33 | 0.06 | 0.01 | -0.06 |
| H30 | 2.81 | -4.72 | 0.88 | -0.17 | 0.04 | 0.09 |
| H31 | 2.20 | -3.51 | 3.63 | 0.59 | 0.28 | 0.95 |
| H32 | 0.98 | -4.09 | 2.48 | 2.08 | 0.97 | 0.29 |
| H33 | -1.54 | 3.51 | 0.20 | 0.00 | 0.01 | 0.02 |
| H34 | -2.96 | 4.04 | -1.72 | 0.01 | -0.02 | -0.01 |

O=[N+]([O-])c1ccc(/C=C\C=C\c2cccs2)cc1:

Energy above the relaxed shape: 6.08 eV

| atom | x (Å) | y (Å) | z (Å) | Fx (eV/Å) | Fy (eV/Å) | Fz (eV/Å) |
| --- | --- | --- | --- | --- | --- | --- |
| O1 | 0.71 | 1.36 | -5.88 | -2.09 | 0.69 | -3.45 |
| N2 | 1.15 | 1.38 | -4.80 | 2.37 | -3.19 | 3.51 |
| O3 | 2.18 | 1.89 | -4.43 | 1.06 | 2.15 | -0.29 |
| C4 | 0.72 | 0.38 | -3.78 | -0.92 | 0.16 | 0.51 |
| C5 | -0.48 | -0.33 | -4.01 | -0.38 | 1.90 | -4.08 |
| C6 | -1.11 | -1.02 | -3.03 | 9.46 | 4.14 | 2.55 |
| C7 | -0.31 | -1.25 | -1.88 | -0.21 | 2.08 | 3.09 |
| C8 | -0.88 | -2.04 | -0.76 | -1.53 | -5.29 | -6.39 |
| C9 | -0.95 | -1.95 | 0.51 | -0.24 | 0.07 | 3.71 |
| C10 | -0.50 | -0.71 | 1.08 | -1.96 | -5.25 | 10.50 |
| C11 | -0.53 | -0.70 | 2.62 | 2.26 | 4.87 | -10.59 |
| C12 | -0.25 | 0.43 | 3.38 | 1.19 | 0.62 | -7.00 |
| C13 | -0.27 | 0.43 | 4.62 | -1.69 | 1.38 | 11.35 |
| C14 | 0.05 | 1.74 | 5.24 | 0.33 | -1.51 | 1.26 |
| C15 | 0.41 | 2.61 | 4.33 | 0.40 | 0.14 | -3.44 |
| S16 | 0.31 | 1.91 | 2.67 | 0.06 | 0.79 | 1.17 |
| C17 | 0.84 | -0.48 | -1.57 | 1.01 | -0.56 | -2.18 |
| C18 | 1.47 | 0.29 | -2.59 | -7.29 | -3.64 | -0.74 |
| H19 | -0.95 | -0.25 | -5.11 | 1.12 | 0.03 | 2.77 |
| H20 | -1.78 | -1.62 | -3.13 | -8.17 | -6.09 | -1.53 |
| H21 | -1.33 | -3.09 | -1.22 | 0.95 | 2.51 | 1.09 |
| H22 | -1.37 | -2.84 | 1.21 | 1.09 | 2.52 | -1.76 |
| H23 | -0.21 | 0.17 | 0.78 | 1.60 | 4.45 | -3.05 |
| H24 | -0.94 | -1.40 | 3.06 | -3.25 | -6.57 | 3.75 |
| H25 | -0.77 | -0.26 | 5.35 | 0.94 | 0.07 | -1.47 |
| H26 | 0.21 | 2.00 | 6.30 | -0.53 | -0.67 | -0.50 |
| H27 | 0.82 | 3.57 | 4.37 | 0.28 | 1.18 | 0.40 |
| H28 | 1.46 | -0.60 | -0.68 | -0.72 | -0.24 | -0.03 |
| H29 | 2.24 | 0.81 | -2.36 | 4.87 | 3.24 | 0.86 |

C[S@](=O)CC=C=CCO:

Energy above the relaxed shape: 4.86 eV

| atom | x (Å) | y (Å) | z (Å) | Fx (eV/Å) | Fy (eV/Å) | Fz (eV/Å) |
| --- | --- | --- | --- | --- | --- | --- |
| C1 | 1.27 | 2.53 | -1.51 | -7.88 | -12.48 | -7.71 |
| S2 | 0.14 | 1.63 | -0.39 | 3.47 | 1.15 | 3.50 |
| O3 | 1.19 | 0.95 | 0.63 | -2.53 | 0.82 | -2.56 |
| C4 | -0.73 | 0.40 | -1.46 | -1.73 | 6.35 | 1.64 |
| C5 | -1.58 | -0.15 | -0.51 | -1.95 | -1.20 | -0.32 |
| C6 | -1.16 | -1.21 | 0.05 | 1.30 | -4.03 | 3.67 |
| C7 | -0.68 | -2.18 | 0.83 | -0.91 | -0.51 | -1.96 |
| C8 | 0.07 | -2.06 | 2.06 | -5.33 | 2.93 | 5.46 |
| O9 | -0.14 | -0.64 | 2.69 | 3.16 | -1.62 | -3.59 |
| H10 | 1.90 | 3.08 | -1.25 | 8.66 | 8.43 | 5.06 |
| H11 | 2.01 | 1.54 | -2.06 | -2.15 | 2.72 | 1.61 |
| H12 | 0.69 | 2.87 | -2.39 | 0.30 | 0.08 | 0.74 |
| H13 | 0.02 | 0.00 | -1.86 | 5.32 | -4.57 | -3.08 |
| H14 | -1.10 | 1.11 | -2.13 | -1.25 | 0.75 | -1.25 |
| H15 | -2.56 | 0.21 | -0.32 | -0.86 | 0.65 | 0.11 |
| H16 | -0.72 | -3.25 | 0.57 | -0.44 | 0.59 | -0.56 |
| H17 | 1.00 | -2.42 | 1.98 | 3.41 | -0.52 | -0.10 |
| H18 | -0.45 | -2.60 | 2.99 | 0.96 | 0.29 | -2.43 |
| H19 | 0.47 | -0.17 | 2.00 | -1.53 | 0.15 | 1.77 |